**Computed bonds broken and formed (gas phase, 298.15 K, bond dissociation enthalpies in kJ/mol, from a machine-learned potential, ±1.8 kJ/mol)**

C=C=CCN + O (water) -> NO (hydroxylamine) + C=C=CC; broken N-C in C=C=CCN 307, O-H in O (water) 496; formed N-O in NO (hydroxylamine) 266, C-H in C=C=CC 372; ΔH 803 - 638 = 165 kJ/mol